## Bond dissociation enthalpy by substituent, calculated (isolated molecules, 298.15 K, from a machine-learned potential, ±0.02 eV)

substituent: molecule, product, bond dissociation enthalpy (eV)
vinyl: C=CCC(O)CC(=O)O, C=CCC([O])CC(=O)O + [H], 4.708
chloromethyl: O=C(O)CC(O)CCCl, [O]C(CCCl)CC(=O)O + [H], 4.723
H: CC(O)CC(=O)O, CC([O])CC(=O)O + [H], 4.728
propargyl: C#CCCC(O)CC(=O)O, C#CCCC([O])CC(=O)O + [H], 4.738
carbamoyl: NC(=O)CC(O)CC(=O)O, NC(=O)CC([O])CC(=O)O + [H], 4.767

substituent: molecule | product | bond dissociation enthalpy (eV)
phenyl: CCC(C)c1ccccc1 | CC[CH]c1ccccc1 + [CH3] | 3.351
carbamoyl: CCC(C)C(N)=O | CC[CH]C(N)=O + [CH3] | 3.635
mercapto: CCC(C)S | CC[CH]S + [CH3] | 3.640
aminomethyl: CCC(C)CN | CC[CH]CN + [CH3] | 3.825
H: butane, CCCC | [CH3] + [CH2]CC | 3.875

substituent: molecule, product, bond dissociation enthalpy (eV)
methoxy: COCNC(=O)c1cccc(-c2ccccc2)c1, COCN[C]=O + [c]1cccc(-c2ccccc2)c1, 4.381
mercapto: O=C(NCS)c1cccc(-c2ccccc2)c1, O=[C]NCS + [c]1cccc(-c2ccccc2)c1, 4.450
cyano: N#CCNC(=O)c1cccc(-c2ccccc2)c1, N#CCN[C]=O + [c]1cccc(-c2ccccc2)c1, 4.450
bromo: O=C(NCBr)c1cccc(-c2ccccc2)c1, O=[C]NCBr + [c]1cccc(-c2ccccc2)c1, 4.460
hydroxy: O=C(NCO)c1cccc(-c2ccccc2)c1, O=[C]NCO + [c]1cccc(-c2ccccc2)c1, 4.462